Calculated reaction energies (gas phase, 298.15 K, ±3 kJ/mol)

| reaction | type | ΔH (kJ/mol) |
| --- | --- | --- |
| CS(=O)C1CCC(Cl)C1=O + water, O ⇌ CS(=O)C1CCC(O)C1=O + hydrogen chloride, Cl | exchange of chlorine for hydroxyl | 9.7 |